Calculated vibrations (gas phase, harmonic):

O=C(C[N+](=O)[O-])/N=C\CF, C4H5FN2O3:

Frequencies (harmonic, cm-1): 36, 40, 59, 76, 135, 169, 290, 329, 414, 433, 493, 599, 645, 699, 762, 832, 859, 955, 1012, 1063, 1094, 1099, 1200, 1252, 1275, 1332, 1364, 1408, 1424, 1459, 1490, 1618, 1731, 1768, 3068, 3113, 3126, 3140, 3188
Zero-point energy: 2.793 eV
Entropy at 298.15 K (vibrations below 60 cm^-1 counted as 60): 422.7 J/(mol K)
Rotational constants (GHz): 2.005, 0.900, 0.724

CC(=O)c1cccc(/C=C/CN)c1, C11H13NO:

Frequencies (harmonic, cm-1): 17, 45, 84, 90, 121, 151, 173, 204, 264, 282, 296, 358, 392, 417, 457, 496, 532, 594, 625, 634, 700, 737, 798, 826, 862, 884, 930, 940, 947, 987, 993, 1001, 1015, 1047, 1056, 1100, 1122, 1147, 1171, 1192, 1219, 1272, 1306, 1318, 1326, 1347, 1361, 1393, 1421, 1467, 1478, 1488, 1511, 1524, 1631, 1647, 1658, 1710, 1746, 2996, 3048, 3057, 3119, 3142, 3164, 3166, 3186, 3194, 3200, 3210, 3503, 3593
Zero-point energy: 5.895 eV
Entropy at 298.15 K (vibrations below 60 cm^-1 counted as 60): 475.0 J/(mol K)
Rotational constants (GHz): 1.972, 0.323, 0.284